Geometry and vibrations (calculated, gas phase, Å, at the energy minimum):

OB(OC(F)(F)F)c1cnoc1, C4H3BF3NO3:

Vibrational wavenumbers, cm⁻¹: 34, 58, 90, 106, 170, 178, 307, 346, 442, 485, 502, 548, 592, 626, 637, 664, 692, 705, 867, 877, 882, 919, 932, 1001, 1038, 1158, 1174, 1209, 1252, 1264, 1317, 1338, 1376, 1434, 1486, 1618, 3251, 3272, 3901
Zero-point energy: 55.4 kcal/mol
Entropy at 298.15 K (vibrations below 60 cm^-1 counted as 60): 425.2 J/(mol K)
Rotational constants (GHz): 1.671, 0.649, 0.518

15
OB(OC(F)(F)F)c1cnoc1 C4H3BF3NO3
H -0.172 2.339 1.706
C -0.501 -0.853 1.294
N -0.638 -0.707 2.582
O -0.505 0.664 2.818
O -0.367 2.011 -1.349
C 0.841 -1.304 -1.718
B -0.086 0.777 -0.875
O 0.409 -0.050 -1.872
F 1.405 -1.707 -2.841
C -0.308 1.272 1.650
C -0.290 0.389 0.611
H -0.796 2.581 -0.712
F -0.161 -2.146 -1.439
F 1.739 -1.421 -0.738
H -0.569 -1.845 0.883

COC(CSC)(OC)N(C)C, C7H17NO2S:

Vibrational wavenumbers, cm⁻¹: 45, 65, 83, 106, 119, 138, 170, 188, 192, 209, 216, 259, 268, 275, 303, 359, 391, 394, 419, 500, 561, 660, 738, 742, 814, 866, 965, 980, 987, 1026, 1056, 1080, 1102, 1120, 1133, 1160, 1184, 1189, 1191, 1223, 1235, 1249, 1290, 1294, 1354, 1359, 1439, 1464, 1470, 1474, 1476, 1485, 1491, 1492, 1498, 1506, 1511, 1517, 1522, 1528, 1536, 2963, 2998, 3028, 3039, 3044, 3061, 3076, 3077, 3100, 3111, 3117, 3124, 3132, 3145, 3145, 3146, 3173
Zero-point energy: 153.2 kcal/mol
Entropy at 298.15 K (vibrations below 60 cm^-1 counted as 60): 497.7 J/(mol K)
Rotational constants (GHz): 1.268, 0.726, 0.623

28
COC(CSC)(OC)N(C)C C7H17NO2S
S -0.346 -1.819 -1.378
H -0.082 2.463 -2.229
H -1.441 1.509 -1.632
C 0.350 -1.102 0.124
C -2.204 -0.437 1.240
H -0.929 2.141 2.071
H 0.424 1.886 3.201
O -1.521 0.447 0.366
H 0.074 -1.718 0.980
C 1.774 1.325 -0.747
N 0.338 1.345 -0.543
C -0.127 0.336 0.379
H -3.229 -0.082 1.283
H 2.094 0.526 -1.431
H -2.197 -1.457 0.852
H 0.143 -3.939 -0.336
C 0.131 1.903 2.155
H -0.128 0.719 -2.530
O 0.401 0.598 1.659
H -1.769 -0.415 2.240
C 0.450 -3.429 -1.247
H 1.533 -3.328 -1.266
C -0.372 1.503 -1.804
H 2.077 2.277 -1.182
H 0.133 -4.014 -2.106
H 1.437 -1.098 0.057
H 2.285 1.202 0.205
H 0.703 2.657 1.619

O[C@H]([C@H]1CCc2onnc21)C1(OC(F)(F)F)CCCC1, C12H15F3N2O3:

Vibrational wavenumbers, cm⁻¹: 42, 46, 61, 85, 108, 116, 136, 148, 199, 203, 224, 236, 270, 291, 333, 337, 356, 378, 423, 434, 453, 490, 520, 527, 554, 565, 608, 628, 648, 672, 689, 708, 732, 757, 773, 846, 856, 872, 882, 922, 932, 948, 970, 979, 990, 1016, 1038, 1049, 1061, 1083, 1103, 1126, 1153, 1161, 1179, 1191, 1200, 1228, 1239, 1255, 1259, 1267, 1276, 1290, 1303, 1312, 1318, 1335, 1342, 1348, 1354, 1369, 1371, 1382, 1429, 1443, 1458, 1487, 1498, 1503, 1504, 1506, 1524, 1628, 3002, 3040, 3058, 3061, 3062, 3079, 3081, 3099, 3111, 3119, 3120, 3136, 3150, 3152, 3818
Zero-point energy: 172.4 kcal/mol
Entropy at 298.15 K (vibrations below 60 cm^-1 counted as 60): 554.8 J/(mol K)
Rotational constants (GHz): 0.666, 0.205, 0.190

35
O[C@H]([C@H]1CCc2onnc21)C1(OC(F)(F)F)CCCC1 C12H15F3N2O3
O -2.051 1.047 0.463
H -1.488 -1.976 4.090
N 1.243 -2.390 0.810
C 1.881 1.716 -1.197
C 0.809 -0.385 -1.574
H 0.398 0.554 1.562
H 0.626 -1.413 -1.274
H -2.527 1.288 -0.336
H 2.045 1.974 -2.243
H 2.552 2.325 -0.594
O 0.827 -3.293 2.798
C -0.290 0.574 -1.106
F -0.139 1.684 -3.656
C -0.717 -1.387 3.599
H -1.500 0.604 3.032
F -0.980 -0.258 -4.016
H -0.114 -0.908 4.372
C 0.409 1.923 -0.828
C 2.093 0.214 -1.002
C -0.317 -0.251 1.372
H 2.981 -0.169 -1.502
C -1.184 0.898 -3.374
H -0.066 2.728 -1.382
C -1.099 0.060 0.097
H -2.246 -0.751 2.210
H 0.878 -0.369 -2.659
C -1.300 -0.366 2.586
O -1.394 0.734 -2.067
C 0.150 -2.174 2.687
H 0.302 2.168 0.228
F -2.269 1.453 -3.900
N 1.546 -3.395 1.485
H 2.191 -0.023 0.058
C 0.363 -1.585 1.490
H -1.610 -0.855 -0.227

O=C1OC[C@H](CCO)[C@H]1F, C6H9FO3:

Vibrational wavenumbers, cm⁻¹: 53, 79, 128, 180, 195, 227, 280, 282, 359, 435, 488, 528, 593, 652, 723, 858, 897, 906, 961, 986, 1052, 1082, 1118, 1123, 1150, 1172, 1205, 1211, 1231, 1245, 1296, 1312, 1340, 1363, 1388, 1399, 1436, 1461, 1481, 1526, 1531, 1871, 3011, 3033, 3036, 3049, 3060, 3073, 3090, 3180, 3857
Zero-point energy: 96.1 kcal/mol
Entropy at 298.15 K (vibrations below 60 cm^-1 counted as 60): 406.8 J/(mol K)
Rotational constants (GHz): 2.624, 0.828, 0.655

19
O=C1OC[C@H](CCO)[C@H]1F C6H9FO3
H 0.052 1.498 1.735
C 1.541 -1.196 -1.068
H 1.933 0.738 -0.282
O -2.364 0.323 0.763
C -0.174 0.424 -0.132
O -2.659 2.498 1.240
C 1.253 -0.092 -0.077
C -1.257 -0.524 0.381
H -1.617 -1.223 -0.363
O 0.721 -2.309 -0.729
H 2.598 -1.469 -1.020
H -0.426 0.727 -1.153
H 0.907 -3.026 -1.337
C -0.430 1.619 0.760
H 1.473 -0.454 0.930
H -0.920 -1.078 1.257
F -0.014 2.807 0.222
C -1.940 1.590 0.958
H 1.322 -0.853 -2.084

CO[C@]1(Cl)CC[C@@H]1C#Cc1nnc(S(=O)(=O)c2nnc[nH]2)o1, C11H10ClN5O4S:

Vibrational wavenumbers, cm⁻¹: 5, 10, 26, 38, 42, 48, 79, 109, 136, 151, 159, 172, 182, 201, 206, 258, 297, 310, 326, 330, 348, 367, 394, 422, 449, 480, 498, 543, 567, 588, 602, 637, 650, 684, 703, 712, 718, 737, 780, 864, 878, 913, 954, 963, 976, 993, 1011, 1016, 1045, 1049, 1070, 1084, 1104, 1109, 1121, 1178, 1183, 1188, 1221, 1230, 1238, 1239, 1252, 1274, 1311, 1324, 1336, 1368, 1432, 1445, 1477, 1483, 1483, 1497, 1501, 1513, 1521, 1524, 1565, 2311, 3040, 3087, 3102, 3116, 3118, 3161, 3169, 3172, 3284, 3641
Zero-point energy: 138.8 kcal/mol
Entropy at 298.15 K (vibrations below 60 cm^-1 counted as 60): 626.7 J/(mol K)
Rotational constants (GHz): 0.538, 0.093, 0.086

32
CO[C@]1(Cl)CC[C@@H]1C#Cc1nnc(S(=O)(=O)c2nnc[nH]2)o1 C11H10ClN5O4S
H 0.106 3.013 -2.894
C 0.379 2.519 -3.825
Cl 2.282 0.897 -4.953
C 0.615 -0.745 5.885
O -1.373 -3.542 2.684
C -0.410 -1.730 4.291
C 1.282 1.333 -3.497
S -1.738 -2.333 3.324
H 3.511 0.033 -2.666
C -0.709 1.522 -4.279
N -2.175 0.706 0.967
H -1.728 1.725 -3.965
H 0.147 -0.562 -4.004
H 0.817 -0.232 6.808
H -0.674 1.329 -5.347
O 2.046 1.473 -2.383
C -0.962 0.063 -1.051
H -1.517 -0.970 5.923
C -0.513 0.196 -2.164
H 2.025 -0.542 -1.867
C -1.836 -1.091 2.068
O -1.208 -1.289 0.895
N -2.415 0.057 2.172
H 0.757 3.239 -4.542
C 0.023 0.390 -3.496
O -2.891 -2.191 4.148
C 2.722 0.291 -1.961
N 1.519 -1.112 5.006
H 3.148 0.518 -0.991
N -0.624 -1.106 5.478
N 0.859 -1.742 3.980
C -1.466 -0.118 0.252